## Computed isomers (gas phase, 298.15 K, machine-learned potential, ±0.011 eV)

### C10H14

isomer	enthalpy above the lowest of these (eV)
CC#C/C=C(\C)C1CCC1	0.000
CC#C/C=C(/C)C1CCC1	0.037

### C12H16O2S

isomer	enthalpy above the lowest of these (eV)
C[S@](=O)[C@@H]1CC[C@@H](Oc2ccccc2)C1	0.000
C[S@](=O)[C@@H]1CC[C@H](Oc2ccccc2)C1	0.070
C[S@](=O)[C@H]1CC[C@H](Oc2ccccc2)C1	0.025
C[S@](=O)[C@H]1CC[C@@H](Oc2ccccc2)C1	0.076

### C13H15ClN6O2

isomer	enthalpy above the lowest of these (eV)
Oc1ccc(C[C@H]2COC[C@H](/N=N/c3nnc[nH]3)[C@H]2Cl)nc1	0.044
Oc1ccc(C[C@H]2COC[C@H](/N=N/c3nnc[nH]3)[C@@H]2Cl)nc1	0.000